# Reaction enthalpies from bond strengths, calculated (isolated molecules, 298.15 K, bond dissociation enthalpies in kcal/mol, from a machine-learned potential, ±0.5 kcal/mol)

CC(=O)NC(C)C + Cl → CC(=O)Cl + CC(C)N: ΔH 14.9 kcal/mol
  broken: C-N in CC(=O)NC(C)C 96.8, Cl-H in Cl 103.0
  formed: C-Cl in CC(=O)Cl 84.2, N-H in CC(C)N 100.7

CC(=O)NC(C)CCO + C → CNC(C)CCO + CC=O: ΔH 32.7 kcal/mol
  broken: N-C in CC(=O)NC(C)CCO 99.1, C-H in C 104.7
  formed: N-C in CNC(C)CCO 82.0, C-H in CC=O 89.1